Calculated enthalpies of isomers (isolated molecules, 298.15 K):

C3H7BFNO2 (±0.8 kJ/mol)

| isomer | relative enthalpy (kJ/mol) |
| --- | --- |
| OB(O)[N@]1C[C@@H]1CF | 6 |
| OB(O)[N@]1C[C@H]1CF | 0 |

C12H17NOS (±3 kJ/mol)

| isomer | relative enthalpy (kJ/mol) |
| --- | --- |
| c1cncc(O[C@H]2CCCCSCC2)c1 | 138 |
| COc1cccc(SC[C@H]2CCNC2)c1 | 149 |
| CN(C)CC(=O)SCCc1ccccc1 | 100 |
| CC(C)(C)c1cccc(NC(=O)CS)c1 | 2 |
| CCOc1cccc(CSC2CCC2)n1 | 153 |
| NC(=O)[C@H](CS)CCCc1ccccc1 | 0 |

C10H12BN3O3 (±3 kJ/mol)

| isomer | relative enthalpy (kJ/mol) |
| --- | --- |
| OB(O)C[C@](O)(c1cccnc1)c1cc[nH]n1 | 38 |
| COc1cccn1[C@H](B(O)O)c1cccnn1 | 158 |
| COc1cccc(Cn2ncc(B(O)O)n2)c1 | 84 |
| CC(=O)Nc1ccc(CC#CNB(O)O)cn1 | 0 |
| Cc1ccc(B(O)O)c(N(C)c2ncon2)c1 | 99 |

C7H11NO3S (±0.9 kJ/mol)

| isomer | relative enthalpy (kJ/mol) |
| --- | --- |
| C[S@](=O)[C@@](N)(O)Cc1ccco1 | 0 |
| C[S@](=O)[C@](N)(O)Cc1ccco1 | 6 |

C14H16N2O2 (±1.2 kJ/mol)

| isomer | relative enthalpy (kJ/mol) |
| --- | --- |
| Nc1ccc([C@H]2C(=O)NC(=O)[C@@H]2C2CCC2)cc1 | 0 |
| Nc1ccc([C@H]2C(=O)NC(=O)[C@H]2C2CCC2)cc1 | 2 |

C6H10OSi (±1.5 kJ/mol)

| isomer | relative enthalpy (kJ/mol) |
| --- | --- |
| O=C/C=C/[C@H]1C[C@H]1[SiH3] | 91 |
| [SiH3]CCc1ccco1 | 0 |
| O=C/C=C(\[SiH3])C1CC1 | 101 |
| C#CC/C=C/[C@H](O)[SiH3] | 196 |